Computed bond strengths (gas phase, 298.15 K, machine-learned potential, ±0.5 kcal/mol):

**N#Cn1nnnc1Br**

bond: radicals formed | bond dissociation enthalpy (kcal/mol)
C-N: [C]#N + BrC1=NN=N[N]1 | 103.5
C-Br: N#Cn1[c]nnn1 + bromine atom ([Br]) | 86.1

**N#Cn1nnnc1Cl**

C-N: [C]#N + ClC1=NN=N[N]1 | 103.0
C-Cl: N#Cn1[c]nnn1 + chlorine atom ([Cl]) | 100.7